Acidities (computed, gas phase, 298.15 K, machine-learned potential, ±0.5 kcal/mol)

OCC(CO)c1ccc(Cl)cc1

ion formed	atom	deprotonation enthalpy (kcal/mol)
[O-]CC(CO)c1ccc(Cl)cc1	O	351.3

NC(=O)c1cccc(CCO)c1

ion formed	atom	deprotonation enthalpy (kcal/mol)
[NH-]C(=O)c1cccc(CCO)c1	N	351.0
NC(=O)c1cccc(CC[O-])c1	O	360.2